Geometry, computed (gas phase, Å, at the energy minimum)

18
C8H8FN
H 2.2691 1.4554 -0.2533
N 2.2630 -1.9042 -0.4567
H -1.0408 -1.2593 -0.5712
H -2.8021 0.8389 1.9387
C 0.9410 -2.0798 -0.5187
H 0.6027 -3.1037 -0.6100
C 0.0143 -1.0446 -0.4814
C -0.4266 1.4322 -0.3270
F -3.0892 -0.3458 0.3487
C -2.2157 0.4252 1.1210
H -0.0654 2.3133 -0.8446
C 0.4719 0.2687 -0.3670
H 3.7682 -0.5105 -0.3213
H -2.1708 2.4328 0.2146
C 1.8539 0.4593 -0.3243
C 2.6949 -0.6433 -0.3633
H -1.4580 -0.2450 1.5210
C -1.6104 1.5105 0.2949
SMILES: FC/C=C\c1ccncc1

21
C9H10FN
N -1.8123 2.7649 -2.1992
C -0.8566 3.2544 -1.4081
C -0.1127 2.4820 -0.5246
C 1.0078 -1.7619 1.7932
C -0.3572 1.1126 -0.4306
C -1.3531 0.5949 -1.2625
C 1.5883 -3.0051 1.1532
F 0.5563 -3.8448 0.7513
H 1.8314 -1.1511 2.1678
H -0.6779 -1.4898 0.4075
C 0.4240 0.2977 0.5063
H 1.2687 0.7994 0.9678
H 0.4087 -2.0731 2.6519
H 0.6505 2.9445 0.0870
H 2.1723 -2.7598 0.2667
H 2.2068 -3.5601 1.8569
H -2.8124 1.0588 -2.7607
C 0.1705 -0.9721 0.8391
H -1.5901 -0.4592 -1.2655
C -2.0395 1.4491 -2.1113
H -0.6735 4.3186 -1.4861
SMILES: FCC/C=C/c1ccncc1

21
C9H10FN
C -2.4188 -1.7017 -0.7084
C 1.7043 1.1437 -1.6734
C -1.2854 -0.5741 1.2253
C 0.6579 0.8330 0.4644
H 1.9722 1.3443 2.0961
H -0.3066 -1.5999 -0.3908
N 2.8637 1.5420 -1.1437
H -2.0687 -0.6803 1.9686
F -2.4551 -0.5552 -1.4936
C -1.2139 -1.6685 0.2066
H -0.3302 0.5046 -1.4246
C -0.4719 0.4819 1.3417
H -3.3493 -1.7355 -0.1417
H -2.3752 -2.5553 -1.3831
H 1.6633 1.1153 -2.7548
C 2.9189 1.6020 0.1899
C 1.8597 1.2711 1.0228
H -1.1886 -2.6307 0.7265
C 0.5867 0.7866 -0.9282
H 3.8587 1.9344 0.6119
H -0.6219 1.1421 2.1884
SMILES: FCC/C=C\c1ccncc1